Calculated geometry and vibrations (isolated molecules, Å, at the energy minimum)

**C=C(C)/C=C\C=C/C(=O)O, C8H10O2**

20
C=C(C)/C=C\C=C/C(=O)O
C -0.020 -0.452 -2.357
C 0.124 0.785 -1.865
C -0.298 2.003 -2.637
C 0.760 1.046 -0.566
C 0.533 0.408 0.601
C -0.482 -0.610 0.782
C -0.662 -1.389 1.867
C 0.199 -1.385 3.060
O 1.196 -0.729 3.248
O -0.270 -2.251 3.988
H -0.475 -0.615 -3.324
H 0.341 -1.316 -1.818
H 0.555 2.663 -2.801
H -0.715 1.732 -3.604
H -1.042 2.575 -2.081
H 1.475 1.862 -0.555
H 1.112 0.686 1.468
H -1.185 -0.735 -0.032
H -1.489 -2.082 1.895
H 0.342 -2.196 4.732

Frequencies (harmonic, cm-1): 38, 52, 74, 130, 169, 186, 246, 327, 341, 371, 408, 522, 540, 613, 639, 698, 745, 779, 825, 840, 854, 899, 928, 982, 1006, 1029, 1033, 1066, 1102, 1162, 1231, 1271, 1285, 1334, 1402, 1414, 1447, 1484, 1490, 1502, 1630, 1672, 1684, 1787, 3033, 3096, 3132, 3142, 3147, 3172, 3210, 3219, 3239, 3776
Zero-point energy: 102.1 kcal/mol
Entropy at 298.15 K (vibrations below 60 cm^-1 counted as 60): 426.9 J/(mol K)
Rotational constants (GHz): 4.152, 0.517, 0.483

**C=C(C)/C=C\C=C\C(=O)O, C8H10O2**

20
C=C(C)/C=C\C=C\C(=O)O
C -2.486 -2.320 0.982
C -1.461 -1.520 0.641
C -0.046 -1.976 0.846
C -1.787 -0.212 0.079
C -0.998 0.800 -0.350
C 0.444 0.883 -0.384
C 1.089 1.971 -0.838
C 2.559 2.005 -0.849
O 3.293 1.119 -0.485
O 3.023 3.180 -1.328
H -3.511 -2.007 0.841
H -2.315 -3.300 1.404
H 0.502 -2.008 -0.095
H -0.037 -2.974 1.278
H 0.492 -1.309 1.520
H -2.854 -0.033 0.001
H -1.510 1.679 -0.724
H 1.053 0.060 -0.043
H 0.564 2.844 -1.200
H 3.986 3.119 -1.295

Frequencies (harmonic, cm-1): 46, 52, 79, 147, 181, 220, 295, 306, 331, 345, 448, 493, 533, 607, 651, 701, 718, 749, 808, 827, 889, 919, 958, 988, 991, 1029, 1035, 1068, 1116, 1164, 1251, 1288, 1324, 1352, 1384, 1408, 1441, 1476, 1497, 1514, 1622, 1665, 1675, 1792, 3040, 3108, 3130, 3142, 3148, 3162, 3199, 3234, 3241, 3776
Zero-point energy: 102.3 kcal/mol
Entropy at 298.15 K (vibrations below 60 cm^-1 counted as 60): 424.0 J/(mol K)
Rotational constants (GHz): 3.768, 0.511, 0.451